Bond strengths (calculated, gas phase, 298.15 K, some bonds left out, from a machine-learned potential, ±2 kJ/mol)

N#CC(O)(CC1CCC1)c1ccccc1:

bond	radicals formed	bond dissociation enthalpy (kJ/mol)
C-C	N#C[C](O)c1ccccc1 + [CH2]C1CCC1	289
C-O	N#C[C](CC1CCC1)c1ccccc1 + hydroxyl radical, [OH]	319
C-C	N#C[C](O)CC1CCC1 + phenyl radical, [c]1ccccc1	376
C-C	[CH2]C(O)(C#N)c1ccccc1 + [CH]1CCC1	394
C-H	N#CC(O)(C[C]1CCC1)c1ccccc1 + hydrogen atom, [H]	409
C-H	N#CC(O)([CH]C1CCC1)c1ccccc1 + hydrogen atom, [H]	419
C-H	N#CC(O)(CC1C[CH]C1)c1ccccc1 + hydrogen atom, [H]	419
C-H	N#CC(O)(CC1[CH]CC1)c1ccccc1 + hydrogen atom, [H]	421
C-C	[C]#N + O[C](CC1CCC1)c1ccccc1	428
O-H	N#CC([O])(CC1CCC1)c1ccccc1 + hydrogen atom, [H]	451
C-H	N#CC(O)(CC1CCC1)c1c[c]ccc1 + hydrogen atom, [H]	473
C-H	N#CC(O)(CC1CCC1)c1cc[c]cc1 + hydrogen atom, [H]	473
C-H	N#CC(O)(CC1CCC1)c1[c]cccc1 + hydrogen atom, [H]	475

CC1CC(C(C)C)CCC1=O:

bond	radicals formed	bond dissociation enthalpy (kJ/mol)
C-C	methyl radical, [CH3] + CC(C)C1C[CH]C(=O)CC1	341
C-C	CC1C[CH]CCC1=O + isopropyl radical, C[CH]C	358
C-C	C[CH]C1CCC(=O)C(C)C1 + methyl radical, [CH3]	364
C-H	C[C]1CC(C(C)C)CCC1=O + hydrogen atom, [H]	366
C-H	CC1CC(C(C)C)C[CH]C1=O + hydrogen atom, [H]	383
C-H	C[C](C)C1CCC(=O)C(C)C1 + hydrogen atom, [H]	403
C-H	CC(C)[C]1CCC(=O)C(C)C1 + hydrogen atom, [H]	406
C-H	CC1[CH]C(C(C)C)CCC1=O + hydrogen atom, [H]	410
C-H	CC1CC(C(C)C)[CH]CC1=O + hydrogen atom, [H]	410
C-H	[CH2]C(C)C1CCC(=O)C(C)C1 + hydrogen atom, [H]	425
C-H	[CH2]C1CC(C(C)C)CCC1=O + hydrogen atom, [H]	427

CS(=O)BCc1ccc(F)cc1:

bond	radicals formed	bond dissociation enthalpy (kJ/mol)
C-S	methyl radical, [CH3] + O=[S]BCc1ccc(F)cc1	212
B-S	C[S]=O + [BH]Cc1ccc(F)cc1	296
C-H	CS(=O)B[CH]c1ccc(F)cc1 + hydrogen atom, [H]	343
C-B	[BH]S(C)=O + [CH2]c1ccc(F)cc1	397
C-C	[CH2]BS(C)=O + Fc1cc[c]cc1	402
B-H	CS(=O)[B]Cc1ccc(F)cc1 + hydrogen atom, [H]	436
C-H	CS(=O)BCc1[c]cc(F)cc1 + hydrogen atom, [H]	473
C-H	CS(=O)BCc1c[c]c(F)cc1 + hydrogen atom, [H]	482
C-F	CS(=O)BCc1cc[c]cc1 + fluorine atom, [F]	530